Computed effects of one substituent (isolated molecules, 298.15 K, from a machine-learned potential, ±0.5 kcal/mol):

Bond dissociation enthalpy:

{"substituent": "2-furyl", "molecule": "O=C(Cc1ccccc1)Cc1ccco1", "product": "O=[C]Cc1ccccc1 + [CH2]c1ccco1", "bond_dissociation_enthalpy_kcal_per_mol": 69.4}
{"substituent": "dimethylamino", "molecule": "CN(C)CC(=O)Cc1ccccc1", "product": "[CH2]N(C)C + O=[C]Cc1ccccc1", "bond_dissociation_enthalpy_kcal_per_mol": 76.3}
{"substituent": "mercapto", "molecule": "O=C(CS)Cc1ccccc1", "product": "O=[C]Cc1ccccc1 + [CH2]S", "bond_dissociation_enthalpy_kcal_per_mol": 77.8}
{"substituent": "acetyl", "molecule": "CC(=O)CC(=O)Cc1ccccc1", "product": "[CH2]C(C)=O + O=[C]Cc1ccccc1", "bond_dissociation_enthalpy_kcal_per_mol": 78.4}
{"substituent": "methoxycarbonyl", "molecule": "COC(=O)CC(=O)Cc1ccccc1", "product": "[CH2]C(=O)OC + O=[C]Cc1ccccc1", "bond_dissociation_enthalpy_kcal_per_mol": 79.8}
{"substituent": "nitro", "molecule": "O=C(Cc1ccccc1)C[N+](=O)[O-]", "product": "O=[C]Cc1ccccc1 + [CH2][N+](=O)[O-]", "bond_dissociation_enthalpy_kcal_per_mol": 81.1}
{"substituent": "cyclopropyl", "molecule": "O=C(Cc1ccccc1)CC1CC1", "product": "O=[C]Cc1ccccc1 + [CH2]C1CC1", "bond_dissociation_enthalpy_kcal_per_mol": 81.8}
{"substituent": "bromo", "molecule": "O=C(CBr)Cc1ccccc1", "product": "O=[C]Cc1ccccc1 + [CH2]Br", "bond_dissociation_enthalpy_kcal_per_mol": 82.4}
{"substituent": "fluoro", "molecule": "O=C(CF)Cc1ccccc1", "product": "O=[C]Cc1ccccc1 + [CH2]F", "bond_dissociation_enthalpy_kcal_per_mol": 83.6}
{"substituent": "ethyl", "molecule": "CCCC(=O)Cc1ccccc1", "product": "[CH2]CC + O=[C]Cc1ccccc1", "bond_dissociation_enthalpy_kcal_per_mol": 84.9}
{"substituent": "isopropyl", "molecule": "CC(C)CC(=O)Cc1ccccc1", "product": "[CH2]C(C)C + O=[C]Cc1ccccc1", "bond_dissociation_enthalpy_kcal_per_mol": 85.3}
{"substituent": "hydroxymethyl", "molecule": "O=C(CCO)Cc1ccccc1", "product": "O=[C]Cc1ccccc1 + [CH2]CO", "bond_dissociation_enthalpy_kcal_per_mol": 87.0}

{"substituent": "tert-butyl", "molecule": "CC(C)(C)c1ccc(C=O)o1", "product": "CC(C)(C)c1[c]cc(C=O)o1 + [H]", "bond_dissociation_enthalpy_kcal_per_mol": 119.8}
{"substituent": "aminomethyl", "molecule": "NCc1ccc(C=O)o1", "product": "NCc1[c]cc(C=O)o1 + [H]", "bond_dissociation_enthalpy_kcal_per_mol": 120.0}
{"substituent": "vinyl", "molecule": "C=Cc1ccc(C=O)o1", "product": "C=Cc1[c]cc(C=O)o1 + [H]", "bond_dissociation_enthalpy_kcal_per_mol": 120.1}
{"substituent": "methoxy", "molecule": "COc1ccc(C=O)o1", "product": "COc1[c]cc(C=O)o1 + [H]", "bond_dissociation_enthalpy_kcal_per_mol": 120.8}
{"substituent": "methoxycarbonyl", "molecule": "COC(=O)c1ccc(C=O)o1", "product": "COC(=O)c1[c]cc(C=O)o1 + [H]", "bond_dissociation_enthalpy_kcal_per_mol": 121.0}
{"substituent": "acetyl", "molecule": "CC(=O)c1ccc(C=O)o1", "product": "CC(=O)c1[c]cc(C=O)o1 + [H]", "bond_dissociation_enthalpy_kcal_per_mol": 121.2}
{"substituent": "cyano", "molecule": "N#Cc1ccc(C=O)o1", "product": "N#Cc1[c]cc(C=O)o1 + [H]", "bond_dissociation_enthalpy_kcal_per_mol": 121.3}
{"substituent": "bromo", "molecule": "O=Cc1ccc(Br)o1", "product": "O=Cc1c[c]c(Br)o1 + [H]", "bond_dissociation_enthalpy_kcal_per_mol": 121.3}
{"substituent": "trifluoromethyl", "molecule": "O=Cc1ccc(C(F)(F)F)o1", "product": "O=Cc1c[c]c(C(F)(F)F)o1 + [H]", "bond_dissociation_enthalpy_kcal_per_mol": 121.4}
{"substituent": "mercapto", "molecule": "O=Cc1ccc(S)o1", "product": "O=Cc1c[c]c(S)o1 + [H]", "bond_dissociation_enthalpy_kcal_per_mol": 121.6}
{"substituent": "acetamido", "molecule": "CC(=O)Nc1ccc(C=O)o1", "product": "CC(=O)Nc1[c]cc(C=O)o1 + [H]", "bond_dissociation_enthalpy_kcal_per_mol": 121.9}
{"substituent": "nitro", "molecule": "O=Cc1ccc([N+](=O)[O-])o1", "product": "O=Cc1c[c]c([N+](=O)[O-])o1 + [H]", "bond_dissociation_enthalpy_kcal_per_mol": 122.3}

Proton affinity:

{"substituent": "nitro", "molecule": "O=C(NCBr)OC[N+](=O)[O-]", "product": "O=[N+]([O-])COC(=[OH+])NCBr", "proton_affinity_kcal_per_mol": 191.5}
{"substituent": "fluoro", "molecule": "O=C(NCBr)OCF", "product": "[OH+]=C(NCBr)OCF", "proton_affinity_kcal_per_mol": 193.7}
{"substituent": "mercapto", "molecule": "O=C(NCBr)OCS", "product": "[OH+]=C(NCBr)OCS", "proton_affinity_kcal_per_mol": 199.1}
{"substituent": "H", "molecule": "COC(=O)NCBr", "product": "COC(=[OH+])NCBr", "proton_affinity_kcal_per_mol": 200.1}
{"substituent": "methylsulfonyl", "molecule": "CS(=O)(=O)COC(=O)NCBr", "product": "CS(=O)(=O)COC(=[OH+])NCBr", "proton_affinity_kcal_per_mol": 201.2}
{"substituent": "methyl", "molecule": "CCOC(=O)NCBr", "product": "CCOC(=[OH+])NCBr", "proton_affinity_kcal_per_mol": 202.2}
{"substituent": "formyl", "molecule": "O=CCOC(=O)NCBr", "product": "O=CCOC(=[OH+])NCBr", "proton_affinity_kcal_per_mol": 202.9}
{"substituent": "isopropyl", "molecule": "CC(C)COC(=O)NCBr", "product": "CC(C)COC(=[OH+])NCBr", "proton_affinity_kcal_per_mol": 203.6}
{"substituent": "tert-butyl", "molecule": "CC(C)(C)COC(=O)NCBr", "product": "CC(C)(C)COC(=[OH+])NCBr", "proton_affinity_kcal_per_mol": 204.0}
{"substituent": "acetoxy", "molecule": "CC(=O)OCOC(=O)NCBr", "product": "CC(=O)OCOC(=[OH+])NCBr", "proton_affinity_kcal_per_mol": 208.9}
{"substituent": "amino", "molecule": "NCOC(=O)NCBr", "product": "NCOC(=[OH+])NCBr", "proton_affinity_kcal_per_mol": 209.0}
{"substituent": "benzyl", "molecule": "O=C(NCBr)OCCc1ccccc1", "product": "[OH+]=C(NCBr)OCCc1ccccc1", "proton_affinity_kcal_per_mol": 210.2}